Calculated bonds broken and formed (gas phase, 298.15 K, bond dissociation enthalpies in kcal/mol, from a machine-learned potential, ±0.5 kcal/mol):

C=C(C)CSSC + S → CS + C=CCSSC
Broken: C-C in C=C(C)CSSC 100.4, S-H in S 90.9
Formed: C-S in CS 74.4, C-H in C=CCSSC 108.4
ΔH = 191.3 - 182.8 = 8.5 kcal/mol

C=CCCSSCOc1ccccc1 + Cl → C=CCl + CCSSCOc1ccccc1
Broken: C-C in C=CCCSSCOc1ccccc1 99.3, Cl-H in Cl 103.0
Formed: C-Cl in C=CCl 94.6, C-H in CCSSCOc1ccccc1 100.7
ΔH = 202.3 - 195.3 = 7.0 kcal/mol

C=CCSSCC(F)(F)F + ClCl → C=CC(Cl)SSCC(F)(F)F + Cl
Broken: C-H in C=CCSSCC(F)(F)F 84.4, Cl-Cl in ClCl 57.8
Formed: C-Cl in C=CC(Cl)SSCC(F)(F)F 66.5, H-Cl in Cl 103.0
ΔH = 142.2 - 169.5 = -27.3 kcal/mol

C=CCSSCC=O + Cl → C=CCl + CSSCC=O
Broken: C-C in C=CCSSCC=O 96.5, Cl-H in Cl 103.0
Formed: C-Cl in C=CCl 94.6, C-H in CSSCC=O 96.0
ΔH = 199.5 - 190.6 = 8.9 kcal/mol